Heats of reaction (computed, gas phase, 298.15 K, ±4 kJ/mol)

reaction: type, reaction enthalpy (kJ/mol)
- CSc1cc(NC(C)=O)cc(C(F)(F)F)c1 + O[N+](=O)[O-] = CSc1cc(NC(C)=O)c([N+](=O)[O-])c(C(F)(F)F)c1 + O: nitration of the aromatic ring with nitric acid, -95.6
- CSc1cc(NC(C)=O)cc(C(F)(F)F)c1 + C = CC + CSc1cc(NC=O)cc(C(F)(F)F)c1: exchange of groups with methane, 37.3
- CSc1cc(NC(C)=O)cc(C(F)(F)F)c1 + O = CC(=O)O + CSc1cc(N)cc(C(F)(F)F)c1: hydrolysis of the C(=O)-N bond, 5.9
- CSc1cc(NC(C)=O)cc(C(F)(F)F)c1 + ClCl = CSc1cc(NC(=O)CCl)cc(C(F)(F)F)c1 + Cl: chlorination of a saturated carbon, -111.4